**Conformers, computed (isolated molecules, atoms numbered as in the SMILES, hydrogens last, ±0.1 kcal/mol)**

**C#Cc1cnnn1C[C@H](O)[C@@H]1CCCC[C@H](C(N)=O)C1**

conformer,shape,energy above the lowest (kcal/mol)
1,N6-N7-C8-C9 -65°; N7-C8-C9-O10 63°; C8-C9-O10-H26 -35°; C8-C9-C11-C12 68°; C15-C16-C17-N18 102°; hydrogen bond O10-H···N6 2.06 Å,0.00
2,N6-N7-C8-C9 -100°; N7-C8-C9-O10 169°; C8-C9-O10-H26 176°; C8-C9-C11-C12 -179°; C15-C16-C17-N18 153°,1.28
3,N6-N7-C8-C9 44°; N7-C8-C9-O10 -73°; C8-C9-O10-H26 56°; C8-C9-C11-C12 -176°; C15-C16-C17-N18 -37°; hydrogen bond O10-H···N6 2.07 Å,2.31
4,N6-N7-C8-C9 -100°; N7-C8-C9-O10 -175°; C8-C9-O10-H26 -179°; C8-C9-C11-C12 49°; C15-C16-C17-N18 -53°,2.60
5,N6-N7-C8-C9 56°; N7-C8-C9-O10 -180°; C8-C9-O10-H26 172°; C8-C9-C11-C12 55°; C15-C16-C17-N18 -95°,3.12

**C#Cc1cnnn1C[C@H](O)[C@@H]1CCCC[C@@H](C(N)=O)C1**

conformer,shape,energy above the lowest (kcal/mol)
1,N6-N7-C8-C9 -115°; N7-C8-C9-O10 -155°; C8-C9-O10-H26 -118°; C8-C9-C11-C12 -59°; C15-C16-C17-N18 -65°; hydrogen bond O10-H···O19 1.88 Å,0.00
2,N6-N7-C8-C9 43°; N7-C8-C9-O10 -74°; C8-C9-O10-H26 57°; C8-C9-C11-C12 -174°; C15-C16-C17-N18 -55°; hydrogen bond O10-H···N6 2.09 Å,0.65
3,N6-N7-C8-C9 105°; N7-C8-C9-O10 -61°; C8-C9-O10-H26 -90°; C8-C9-C11-C12 -71°; C15-C16-C17-N18 -68°; hydrogen bond O10-H···O19 1.99 Å,1.10
4,N6-N7-C8-C9 -105°; N7-C8-C9-O10 -178°; C8-C9-O10-H26 -76°; C8-C9-C11-C12 -171°; C15-C16-C17-N18 -171°; hydrogen bond N18-H···N6 2.23 Å,1.52
5,N6-N7-C8-C9 -55°; N7-C8-C9-O10 63°; C8-C9-O10-H26 -39°; C8-C9-C11-C12 -169°; C15-C16-C17-N18 -159°; hydrogen bond O10-H···N6 2.02 Å,1.84

**COc1nc2nnnc(S[C@H](C(=O)CCO)c3nn[nH]n3)c2s1**

conformer,shape,energy above the lowest (kcal/mol)
1,C1-O2-C3-N4 0°; N8-C9-S10-C11 0°; C9-S10-C11-C12 -63°; S10-C11-C12-O13 -32°; C11-C12-C14-C15 177°; hydrogen bond O16-H···O13 2.21 Å,0.00
2,C1-O2-C3-N4 0°; N8-C9-S10-C11 -24°; C9-S10-C11-C12 54°; S10-C11-C12-O13 -145°; C11-C12-C14-C15 -168°; hydrogen bond O16-H···O13 2.13 Å,2.25
3,C1-O2-C3-N4 -1°; N8-C9-S10-C11 5°; C9-S10-C11-C12 -65°; S10-C11-C12-O13 156°; C11-C12-C14-C15 -170°; hydrogen bond O16-H···O13 2.22 Å,2.43
4,C1-O2-C3-N4 0°; N8-C9-S10-C11 -20°; C9-S10-C11-C12 57°; S10-C11-C12-O13 -145°; C11-C12-C14-C15 170°; hydrogen bond O16-H···O13 2.25 Å,3.08
5,C1-O2-C3-N4 0°; N8-C9-S10-C11 7°; C9-S10-C11-C12 -164°; S10-C11-C12-O13 -89°; C11-C12-C14-C15 -170°; hydrogen bond O16-H···O13 2.18 Å,3.13

**C[C@]1([Si](C)(C)C)NCC[C@@H](N)O1**

conformer,shape,energy above the lowest (kcal/mol)
1,C1-C2-Si3-C4 65°; C9-C10-N11-H31 180°; C1 on C2 axial; Si3 on C2 equatorial; N11 on C10 equatorial,0.00
2,C1-C2-Si3-C4 63°; C9-C10-N11-H31 -58°; C1 on C2 axial; Si3 on C2 equatorial; N11 on C10 equatorial,3.76
3,C1-C2-Si3-C4 64°; C9-C10-N11-H31 62°,4.08
4,C1-C2-Si3-C4 -57°; C9-C10-N11-H31 -180°,5.99
5,C1-C2-Si3-C4 176°; C9-C10-N11-H31 -180°,6.79

**FC1CCN(S)CC1**

conformer,shape,energy above the lowest (kcal/mol)
1,C4-N5-S6-H14 -64°; F1 on C2 axial; S6 on N5 equatorial,0.00
2,C4-N5-S6-H14 116°; F1 on C2 axial; S6 on N5 equatorial,2.71
3,C4-N5-S6-H14 116°; F1 on C2 equatorial; S6 on N5 axial,3.43

**C=CNC(=O)NC=O**

conformer,shape,energy above the lowest (kcal/mol)
1,C1-C2-N3-C4 180°; C2-N3-C4-O5 0°; N3-C4-N6-C7 0°; C4-N6-C7-O8 0°; hydrogen bond N3-H···O8 1.91 Å,0.00
2,C1-C2-N3-C4 0°; C2-N3-C4-O5 0°; N3-C4-N6-C7 0°; C4-N6-C7-O8 0°; hydrogen bond N3-H···O8 1.89 Å,1.58
3,C1-C2-N3-C4 -178°; C2-N3-C4-O5 0°; N3-C4-N6-C7 -179°; C4-N6-C7-O8 180°,4.48
4,C1-C2-N3-C4 -174°; C2-N3-C4-O5 -170°; N3-C4-N6-C7 -176°; C4-N6-C7-O8 -176°,6.26
5,C1-C2-N3-C4 -1°; C2-N3-C4-O5 0°; N3-C4-N6-C7 180°; C4-N6-C7-O8 180°,6.61